Acidities, computed (isolated molecules, 298.15 K, machine-learned potential, ±2 kJ/mol)

C#CC1CC(=O)N(C#N)C1

ion formed	atom	deprotonation enthalpy (kJ/mol)
C#CC1[CH-]C(=O)N(C#N)C1	C	1465
[C-]#CC1CC(=O)N(C#N)C1	C	1514

NCc1c[nH]c2cc(Cl)ccc12

ion formed	atom	deprotonation enthalpy (kJ/mol)
NCc1c[n-]c2cc(Cl)ccc12	N	1427
[NH-]Cc1c[nH]c2cc(Cl)ccc12	N	1632

CC(=O)COC(=O)C(O)S(C)(=O)=O

ion formed	atom	deprotonation enthalpy (kJ/mol)
[CH2-]C(=O)COC(=O)C(O)S(C)(=O)=O	C	1425
CC(=O)COC(=O)[C-](O)S(C)(=O)=O	C	1427
CC(=O)[CH-]OC(=O)C(O)S(C)(=O)=O	C	1443
[CH2-]S(=O)(=O)C(O)C(=O)OCC(C)=O	C	1467

Oc1ccccc1SC1CCCCC1O

ion formed	atom	deprotonation enthalpy (kJ/mol)
[O-]c1ccccc1SC1CCCCC1O	O	1402

COC(=O)CC(=O)c1cccc(Cl)c1

ion formed	atom	deprotonation enthalpy (kJ/mol)
COC(=O)[CH-]C(=O)c1cccc(Cl)c1	C	1415

CC(=O)Nc1ccc2c(C(C)(C)C)c[nH]c2c1

ion formed	atom	deprotonation enthalpy (kJ/mol)
CC(=O)Nc1ccc2c(C(C)(C)C)c[n-]c2c1	N	1436
CC(=O)[N-]c1ccc2c(C(C)(C)C)c[nH]c2c1	N	1462
[CH2-]C(=O)Nc1ccc2c(C(C)(C)C)c[nH]c2c1	C	1542

CSCC(N)CC(N)=O

ion formed	atom	deprotonation enthalpy (kJ/mol)
CSCC(N)CC([NH-])=O	N	1488
CSCC(N)[CH-]C(N)=O	C	1546